Computed geometry of CSC=C=CP(C)C, C6H11PS (gas phase, Å, at the energy minimum):

19
CSC=C=CP(C)C C6H11PS
H -0.15 -1.09 -2.76
H -2.57 -0.39 0.28
C 0.63 -0.89 0.47
H -3.94 -1.43 -0.17
H -2.39 -2.16 0.31
H 0.89 1.64 -0.96
H 3.06 0.14 1.92
H -0.74 1.75 -0.27
C 0.32 1.85 -0.05
P 0.77 0.72 1.32
S -2.40 -1.31 -1.94
H 3.00 0.80 0.27
C 0.02 -1.06 -0.68
C 2.60 0.90 1.28
C -2.86 -1.32 -0.20
H 1.02 -1.75 1.01
C -0.65 -1.13 -1.80
H 0.51 2.87 0.27
H 2.87 1.88 1.68

Rotational constants (GHz): 3.221, 0.630, 0.624